## Conformers (calculated, isolated molecules, atoms numbered as in the SMILES, hydrogens last, machine-learned potential, ±0.004 eV)

### N#Cc1ccnc(Cc2ccccc2)n1

conformer: shape | ΔE (eV)
1: N6-C7-C8-C9 90°; C7-C8-C9-C10 89° | 0.000
2: N6-C7-C8-C9 -90°; C7-C8-C9-C10 -79° | 0.001

### N#Cc1nccc(CN)n1

1: C6-C7-C8-N9 15°; C7-C8-N9-H15 80° | 0.000
2: C6-C7-C8-N9 -179°; C7-C8-N9-H15 -58° | 0.035

16
N#Cc1nccc(CN)n1 conformer 1, 0.000 eV
N 0.61 -0.26 -4.48
C 0.42 -0.43 -3.36
C 0.18 -0.64 -1.94
N 0.02 -1.91 -1.56
C -0.21 -2.08 -0.26
C -0.27 -1.02 0.63
C -0.07 0.26 0.12
C -0.12 1.50 0.96
N -0.03 1.20 2.38
N 0.15 0.45 -1.19
H -0.34 -3.10 0.08
H -0.45 -1.16 1.69
H 0.64 2.18 0.58
H -1.08 1.98 0.77
H 0.93 1.03 2.65
H -0.36 1.99 2.93

16
N#Cc1nccc(CN)n1 conformer 2, 0.035 eV
N -0.45 0.13 -4.15
C -0.54 -0.12 -3.02
C -0.65 -0.42 -1.61
N -1.53 -1.34 -1.27
C -1.61 -1.60 0.04
C -0.82 -0.95 0.97
C 0.08 0.01 0.49
C 0.98 0.77 1.44
N 1.87 1.75 0.86
N 0.17 0.28 -0.81
H -2.33 -2.35 0.34
H -0.89 -1.17 2.02
H 0.35 1.26 2.18
H 1.57 0.04 2.00
H 2.47 1.30 0.18
H 1.33 2.43 0.34

### NC(=O)c1ccnc(-c2ccccc2)n1

1: H16-N1-C2-O3 -179°; N1-C2-C4-C5 180°; N7-C8-C9-C10 0° | 0.000
2: H16-N1-C2-O3 -10°; N1-C2-C4-C5 37°; N7-C8-C9-C10 176° | 0.339

### NC(=O)c1ccnc(Cc2ccccc2)n1

1: H17-N1-C2-O3 179°; N1-C2-C4-C5 179°; N7-C8-C9-C10 -90°; C8-C9-C10-C11 80° | 0.000
2: H17-N1-C2-O3 179°; N1-C2-C4-C5 179°; N7-C8-C9-C10 -95°; C8-C9-C10-C11 84° | 0.001
3: H17-N1-C2-O3 0°; N1-C2-C4-C5 178°; N7-C8-C9-C10 -88°; C8-C9-C10-C11 87° | 0.001
4: H17-N1-C2-O3 -1°; N1-C2-C4-C5 -177°; N7-C8-C9-C10 102°; C8-C9-C10-C11 106° | 0.003
5: H17-N1-C2-O3 1°; N1-C2-C4-C5 177°; N7-C8-C9-C10 -138°; C8-C9-C10-C11 75° | 0.018